# Computed effects of one substituent (isolated molecules, 298.15 K, ±1.9 kJ/mol)

## Bond dissociation enthalpy

substituent,molecule,product,bond dissociation enthalpy (kJ/mol)
methylthio,CSCOC(=O)CSC,[CH2]SC + CSCC([O])=O,332.2
H,CSCOC(C)=O,[CH2]SC + CC([O])=O,336.5
cyclopropyl,CSCOC(=O)CC1CC1,[CH2]SC + [O]C(=O)CC1CC1,338.8
aminomethyl,CSCOC(=O)CCN,[CH2]SC + NCCC([O])=O,339.2
methoxy,COCC(=O)OCSC,COCC([O])=O + [CH2]SC,340.3
trifluoromethyl,CSCOC(=O)CC(F)(F)F,[CH2]SC + [O]C(=O)CC(F)(F)F,346.1
methoxycarbonyl,COC(=O)CC(=O)OCSC,COC(=O)CC([O])=O + [CH2]SC,347.8
carboxy,CSCOC(=O)CC(=O)O,[CH2]SC + [O]C(=O)CC(=O)O,349.0
peroxycarboxy,CSCOC(=O)CC(=O)OO,[CH2]SC + [O]C(=O)CC(=O)OO,350.7
cyano,CSCOC(=O)CC#N,[CH2]SC + N#CCC([O])=O,350.8
nitroamino,CSCOC(=O)CN[N+](=O)[O-],[CH2]SC + [O]C(=O)CN[N+](=O)[O-],352.0
nitro,CSCOC(=O)C[N+](=O)[O-],[CH2]SC + [O]C(=O)C[N+](=O)[O-],353.9

substituent,molecule,product,bond dissociation enthalpy (kJ/mol)
4-methylphenyl,Cc1ccc(NC(=S)NCl)cc1,Cc1ccc(NC(=S)[N]Cl)cc1 + [H],370.1
vinyl,C=CNC(=S)NCl,C=CNC(=S)[N]Cl + [H],370.9
cyclobutyl,S=C(NCl)NC1CCC1,S=C([N]Cl)NC1CCC1 + [H],372.9
methoxymethyl,COCNC(=S)NCl,COCNC(=S)[N]Cl + [H],373.4
cyanomethyl,N#CCNC(=S)NCl,N#CCNC(=S)[N]Cl + [H],374.6
propargyl,C#CCNC(=S)NCl,C#CCNC(=S)[N]Cl + [H],374.8

## Proton affinity

substituent,molecule,product,proton affinity (kJ/mol)
chloro,NCC(=O)c1cccc(Cl)c1,NCC(=[OH+])c1cccc(Cl)c1,896.6
bromo,NCC(=O)c1cccc(Br)c1,NCC(=[OH+])c1cccc(Br)c1,897.2
ethynyl,C#Cc1cccc(C(=O)CN)c1,C#Cc1cccc(C(=[OH+])CN)c1,904.9
acetyl,CC(=O)c1cccc(C(=O)CN)c1,CC(=O)c1cccc(C(=[OH+])CN)c1,905.7
methoxycarbonyl,COC(=O)c1cccc(C(=O)CN)c1,COC(=O)c1cccc(C(=[OH+])CN)c1,908.6
vinyl,C=Cc1cccc(C(=O)CN)c1,C=Cc1cccc(C(=[OH+])CN)c1,913.9
phenyl,NCC(=O)c1cccc(-c2ccccc2)c1,NCC(=[OH+])c1cccc(-c2ccccc2)c1,918.1
hydroxymethyl,NCC(=O)c1cccc(CO)c1,NCC(=[OH+])c1cccc(CO)c1,920.3
tert-butyl,CC(C)(C)c1cccc(C(=O)CN)c1,CC(C)(C)c1cccc(C(=[OH+])CN)c1,922.4
amino,NCC(=O)c1cccc(N)c1,NCC(=[OH+])c1cccc(N)c1,924.2
acetamido,CC(=O)Nc1cccc(C(=O)CN)c1,CC(=O)Nc1cccc(C(=[OH+])CN)c1,927.3
dimethylamino,CN(C)c1cccc(C(=O)CN)c1,CN(C)c1cccc(C(=[OH+])CN)c1,935.0